# Conformers (computed, isolated molecules, atoms numbered as in the SMILES, hydrogens last, ±0.4 kJ/mol)

## CS(=O)(=O)CCOc1c[nH]c(Sc2nnnc3nnsc23)n1

| conformer | shape | ΔE (kJ/mol) |
| --- | --- | --- |
| 1 | C1-S2-C5-C6 74°; S2-C5-C6-O7 -68°; C5-C6-O7-C8 -77°; C6-O7-C8-C9 -177°; N10-C11-S12-C13 0°; hydrogen bond N10-H···N14 2.00 Å | 0.0 |
| 2 | C1-S2-C5-C6 -76°; S2-C5-C6-O7 168°; C5-C6-O7-C8 -77°; C6-O7-C8-C9 178°; N10-C11-S12-C13 -2°; hydrogen bond N10-H···N14 2.00 Å | 4.0 |
| 3 | C1-S2-C5-C6 -76°; S2-C5-C6-O7 170°; C5-C6-O7-C8 -77°; C6-O7-C8-C9 179°; N10-C11-S12-C13 -1°; hydrogen bond N10-H···N14 2.00 Å | 4.0 |
| 4 | C1-S2-C5-C6 69°; S2-C5-C6-O7 177°; C5-C6-O7-C8 179°; C6-O7-C8-C9 174°; N10-C11-S12-C13 1°; hydrogen bond N10-H···N14 2.00 Å | 9.9 |

## O=C(NCCl)OCC1CC1

| conformer | shape | ΔE (kJ/mol) |
| --- | --- | --- |
| 1 | O1-C2-N3-C4 16°; C2-N3-C4-Cl5 84°; O1-C2-O6-C7 4°; C2-O6-C7-C8 94°; O6-C7-C8-C9 -84° | 0.0 |
| 2 | O1-C2-N3-C4 15°; C2-N3-C4-Cl5 84°; O1-C2-O6-C7 2°; C2-O6-C7-C8 77°; O6-C7-C8-C9 76° | 0.7 |
| 3 | O1-C2-N3-C4 -16°; C2-N3-C4-Cl5 -83°; O1-C2-O6-C7 -1°; C2-O6-C7-C8 176°; O6-C7-C8-C9 -152° | 1.8 |
| 4 | O1-C2-N3-C4 -163°; C2-N3-C4-Cl5 76°; O1-C2-O6-C7 5°; C2-O6-C7-C8 94°; O6-C7-C8-C9 -84° | 4.2 |
| 5 | O1-C2-N3-C4 164°; C2-N3-C4-Cl5 -73°; O1-C2-O6-C7 -3°; C2-O6-C7-C8 -175°; O6-C7-C8-C9 35° | 8.8 |

## O=CCC#CCCc1ccccc1

| conformer | shape | ΔE (kJ/mol) |
| --- | --- | --- |
| 1 | O1-C2-C3-C4 -132°; C5-C6-C7-C8 -57°; C6-C7-C8-C9 97° | 0.0 |
| 2 | O1-C2-C3-C4 0°; C5-C6-C7-C8 65°; C6-C7-C8-C9 89° | 2.0 |
| 3 | O1-C2-C3-C4 136°; C5-C6-C7-C8 -63°; C6-C7-C8-C9 94° | 3.4 |
| 4 | O1-C2-C3-C4 137°; C5-C6-C7-C8 -179°; C6-C7-C8-C9 89° | 3.8 |

## CC(C)c1onnc1C(F)(F)F

| conformer | shape | ΔE (kJ/mol) |
| --- | --- | --- |
| 1 | C1-C2-C4-O5 62°; N7-C8-C9-F10 120° | 0.0 |
| 2 | C1-C2-C4-O5 99°; N7-C8-C9-F10 -21° | 3.7 |

## CC(=O)[C@@H]1C[C@H]1C1CC1

| conformer | shape | ΔE (kJ/mol) |
| --- | --- | --- |
| 1 | C1-C2-C4-C5 -151°; C5-C6-C7-C8 16° | 0.0 |
| 2 | C1-C2-C4-C5 -153°; C5-C6-C7-C8 176° | 1.4 |
| 3 | C1-C2-C4-C5 -149°; C5-C6-C7-C8 54° | 1.5 |

## O=C(Oc1cccnn1)c1nn[nH]n1

| conformer | shape | ΔE (kJ/mol) |
| --- | --- | --- |
| 1 | O1-C2-O3-C4 0°; C2-O3-C4-C5 -65°; O1-C2-C10-N11 173° | 0.0 |
| 2 | O1-C2-O3-C4 -5°; C2-O3-C4-C5 99°; O1-C2-C10-N11 -177° | 0.1 |
| 3 | O1-C2-O3-C4 5°; C2-O3-C4-C5 -94°; O1-C2-C10-N11 4° | 0.7 |
| 4 | O1-C2-O3-C4 -141°; C2-O3-C4-C5 -153°; O1-C2-C10-N11 -154° | 2.4 |
| 5 | O1-C2-O3-C4 -137°; C2-O3-C4-C5 -158°; O1-C2-C10-N11 21° | 7.9 |